Bond lengths and angles (calculated, isolated molecules, atoms numbered as in the SMILES, hydrogens last):

**C#CCCC=C=CC=C**

{"bond": "C1#C2", "length_angstrom": 1.205}
{"bond": "C2-C3", "length_angstrom": 1.460}
{"bond": "C3-C4", "length_angstrom": 1.526}
{"bond": "C4-C5", "length_angstrom": 1.506}
{"bond": "C5=C6", "length_angstrom": 1.307}
{"bond": "C6=C7", "length_angstrom": 1.316}
{"bond": "C7-C8", "length_angstrom": 1.458}
{"bond": "C8=C9", "length_angstrom": 1.337}

{"angle": "C1-C2-C3", "value_degrees": 178.5}
{"angle": "C2-C3-C4", "value_degrees": 111.8}
{"angle": "C3-C4-C5", "value_degrees": 113.2}
{"angle": "C4-C5-C6", "value_degrees": 124.7}
{"angle": "C5-C6-C7", "value_degrees": 179.2}
{"angle": "C6-C7-C8", "value_degrees": 123.6}
{"angle": "C7-C8-C9", "value_degrees": 123.2}

**C#Cn1nnc(S)n1**

{"bond": "C1#C2", "length_angstrom": 1.200}
{"bond": "C2-N3", "length_angstrom": 1.354}
{"bond": "N3:N4", "length_angstrom": 1.336}
{"bond": "N4:N5", "length_angstrom": 1.298}
{"bond": "N5:C6", "length_angstrom": 1.364}
{"bond": "C6-S7", "length_angstrom": 1.738}
{"bond": "C6:N8", "length_angstrom": 1.320}
{"bond": "N8:N3", "length_angstrom": 1.341}

{"angle": "C1-C2-N3", "value_degrees": 180.0}
{"angle": "C2-N3-N4", "value_degrees": 122.9}
{"angle": "C2-N3-N8", "value_degrees": 123.2}
{"angle": "N4-N3-N8", "value_degrees": 113.9}
{"angle": "N3-N4-N5", "value_degrees": 106.0}
{"angle": "N4-N5-C6", "value_degrees": 106.4}
{"angle": "N5-C6-S7", "value_degrees": 124.2}
{"angle": "N5-C6-N8", "value_degrees": 113.0}
{"angle": "S7-C6-N8", "value_degrees": 122.8}
{"angle": "C6-N8-N3", "value_degrees": 100.8}

**C=C[C@@H](F)C[C@@H](F)C=C**

{"bond": "C1=C2", "length_angstrom": 1.330}
{"bond": "C2-C3", "length_angstrom": 1.494}
{"bond": "C3-F4", "length_angstrom": 1.393}
{"bond": "C3-C5", "length_angstrom": 1.516}
{"bond": "C5-C6", "length_angstrom": 1.519}
{"bond": "C6-F7", "length_angstrom": 1.397}
{"bond": "C6-C8", "length_angstrom": 1.491}
{"bond": "C8=C9", "length_angstrom": 1.331}

{"angle": "C1-C2-C3", "value_degrees": 124.3}
{"angle": "C2-C3-F4", "value_degrees": 110.0}
{"angle": "C2-C3-C5", "value_degrees": 112.3}
{"angle": "F4-C3-C5", "value_degrees": 108.2}
{"angle": "C3-C5-C6", "value_degrees": 112.7}
{"angle": "C5-C6-F7", "value_degrees": 107.1}
{"angle": "C5-C6-C8", "value_degrees": 113.3}
{"angle": "F7-C6-C8", "value_degrees": 108.4}
{"angle": "C6-C8-C9", "value_degrees": 123.2}

**C=C[C@@H](F)C[C@H](F)C=C**

{"bond": "C1=C2", "length_angstrom": 1.330}
{"bond": "C2-C3", "length_angstrom": 1.493}
{"bond": "C3-F4", "length_angstrom": 1.392}
{"bond": "C3-C5", "length_angstrom": 1.517}
{"bond": "C5-C6", "length_angstrom": 1.517}
{"bond": "C6-F7", "length_angstrom": 1.392}
{"bond": "C6-C8", "length_angstrom": 1.494}
{"bond": "C8=C9", "length_angstrom": 1.330}

{"angle": "C1-C2-C3", "value_degrees": 124.4}
{"angle": "C2-C3-F4", "value_degrees": 110.0}
{"angle": "C2-C3-C5", "value_degrees": 112.3}
{"angle": "F4-C3-C5", "value_degrees": 107.9}
{"angle": "C3-C5-C6", "value_degrees": 112.3}
{"angle": "C5-C6-F7", "value_degrees": 107.9}
{"angle": "C5-C6-C8", "value_degrees": 112.3}
{"angle": "F7-C6-C8", "value_degrees": 110.0}
{"angle": "C6-C8-C9", "value_degrees": 124.3}